## Geometry (computed, gas phase, Å, at the energy minimum)

31
C15H15N
H 4.841 -2.710 1.511
C 3.961 0.380 1.117
C -1.700 2.895 -0.279
C -0.821 -2.375 -1.492
C 4.209 -1.873 1.245
C -2.606 1.764 -0.668
H -3.615 0.036 0.092
H 4.396 1.360 1.267
H 2.564 -3.107 0.640
C 2.671 0.263 0.615
H -2.514 0.800 1.227
C 2.932 -2.096 0.747
H -0.050 0.475 0.979
H -1.124 2.781 0.628
H -1.041 -3.176 -2.184
C 0.759 -1.184 -0.111
H -2.718 1.592 -1.731
H -3.709 3.691 -0.820
C -3.193 3.037 -0.135
H 2.109 1.150 0.360
C 2.126 -1.006 0.419
H 1.254 -2.893 -1.317
H -1.209 3.454 -1.060
C 0.468 -2.221 -1.000
C -1.829 -1.501 -1.101
C -2.638 0.515 0.180
C -1.562 -0.461 -0.214
H -2.834 -1.631 -1.483
N 4.736 -0.660 1.434
C -0.263 -0.315 0.271
H -3.602 3.013 0.865

Structure: c1cc(CC2CC2)cc(-c2ccncc2)c1

15
C4H8ClNO
C -0.563 2.159 1.173
H 0.437 0.547 -0.975
H -1.494 2.658 1.422
Cl 0.621 -1.487 -2.810
O -1.922 0.232 0.807
N 0.020 -1.352 -0.129
C -0.843 0.766 0.684
H 1.223 0.216 0.566
H 1.852 -1.957 -0.856
H 0.501 -3.104 -1.087
H 0.066 2.102 2.062
C 0.791 -2.062 -1.055
C 0.303 0.055 -0.001
H -0.016 2.729 0.422
H -0.976 -1.502 -0.222

Structure: CC(=O)CNCCl

27
C11H12O3S
C 1.688 -0.747 -1.587
H -2.106 0.041 3.343
H 3.608 -1.161 -4.432
H 1.852 -1.293 2.358
H 2.386 0.105 -4.150
H 2.700 -1.209 0.156
H 0.097 -0.896 4.045
C -1.521 0.175 1.283
S -3.065 0.871 0.780
C 2.871 -1.067 -2.430
C 0.687 -0.591 0.705
C 0.900 -0.877 2.057
C -0.088 -0.652 3.009
H -2.582 2.823 2.010
C -0.547 -0.053 0.325
C -1.313 -0.123 2.628
H 1.883 -1.572 -4.255
H -1.992 2.917 0.318
C 1.756 -0.867 -0.254
O -4.062 0.473 1.730
H 0.785 -0.426 -2.091
C -2.805 2.609 0.969
H -0.769 0.175 -0.708
C 2.686 -0.917 -3.916
O 3.924 -1.428 -1.945
H -3.736 3.085 0.670
O -3.235 0.605 -0.618

Structure: CC(=O)/C=C/c1cccc(S(C)(=O)=O)c1

25
C9H12O2S2
H 2.304 0.239 -1.486
H -0.466 -0.023 2.085
H -1.655 3.544 1.601
H 0.291 -1.936 3.240
H -0.676 2.724 -0.536
C -0.173 -0.558 -3.581
C 0.126 -2.587 2.384
C -0.460 -0.352 1.047
H -0.606 -0.908 -4.502
O -0.280 2.388 2.492
S -1.184 -0.085 -2.280
O 2.042 -1.201 1.210
H -0.929 -2.835 2.273
C -0.947 1.977 0.216
H 0.986 1.093 0.484
C 0.001 0.783 0.131
C 1.341 0.083 -1.948
S 0.695 -1.744 0.904
H 1.948 -0.658 -3.945
H -1.447 -0.724 0.759
H -1.976 1.690 -0.022
C -0.962 2.686 1.542
C 0.168 0.317 -1.286
H 0.714 -3.496 2.482
C 1.146 -0.415 -3.266

Structure: C[S@](=O)C[C@H](CC=O)c1cccs1